# Calculated geometry and vibrations of FC[C@H]1[C@@H]2C=CC=C[C@@H]21, C8H9F (isolated molecules, Å, at the energy minimum)

Frequencies (harmonic, cm-1): 88, 126, 191, 264, 332, 385, 483, 534, 605, 621, 685, 757, 782, 870, 928, 954, 961, 981, 984, 994, 1022, 1054, 1079, 1101, 1115, 1163, 1189, 1204, 1225, 1278, 1327, 1361, 1409, 1433, 1456, 1484, 1515, 1608, 1681, 3049, 3103, 3155, 3162, 3170, 3178, 3183, 3196, 3206
Zero-point energy: 93.8 kcal/mol
Entropy at 298.15 K (vibrations below 60 cm^-1 counted as 60): 361.8 J/(mol K)
Rotational constants (GHz): 3.710, 1.086, 0.929

18
FC[C@H]1[C@@H]2C=CC=C[C@@H]21
H -0.583 0.597 1.823
H 0.322 1.993 -0.089
H 2.756 -1.280 -1.303
C 0.348 0.918 -0.209
C -0.991 0.240 -0.303
C 0.479 -1.209 1.212
H 0.217 -1.754 2.108
H -1.039 -0.624 -0.953
C -2.201 1.104 -0.260
C 1.930 -0.891 -0.725
H 1.864 -2.655 0.565
C 1.411 -1.693 0.369
F -3.267 0.423 0.320
H 1.997 1.002 -1.655
H -2.019 1.997 0.340
C 1.494 0.364 -0.941
C -0.201 0.067 0.961
H -2.517 1.401 -1.260